Conformers (calculated, isolated molecules, atoms numbered as in the SMILES, hydrogens last, from a machine-learned potential, ±0.4 kJ/mol)

N#C[C@@H]1C[C@@](CO)(S(N)(=O)=O)C[C@]1(O)C#N

conformer  shape                                                                                                                               relative energy (kJ/mol)
1          C4-C5-C6-O7 65°; C5-C6-O7-H22 -178°; C4-C5-S8-N9 -49°; C5-S8-N9-H23 152°; C12-C13-O14-H27 19°; hydrogen bond O14-H···O11 1.86 Å     0.00
2          C4-C5-C6-O7 -179°; C5-C6-O7-H22 171°; C4-C5-S8-N9 170°; C5-S8-N9-H23 76°; C12-C13-O14-H27 26°; hydrogen bond O14-H···O11 1.87 Å     3.45
3          C4-C5-C6-O7 -170°; C5-C6-O7-H22 -53°; C4-C5-S8-N9 -62°; C5-S8-N9-H23 -114°; C12-C13-O14-H27 -175°; hydrogen bond O7-H···O10 2.03 Å  6.97
4          C4-C5-C6-O7 46°; C5-C6-O7-H22 59°; C4-C5-S8-N9 170°; C5-S8-N9-H23 -118°; C12-C13-O14-H27 -84°; hydrogen bond O7-H···O10 2.05 Å      10.52
5          C4-C5-C6-O7 -170°; C5-C6-O7-H22 -54°; C4-C5-S8-N9 -61°; C5-S8-N9-H23 119°; C12-C13-O14-H27 -74°; hydrogen bond O7-H···O11 2.03 Å    11.19

N#C[C@@H]1C[C@](CO)(S(N)(=O)=O)C[C@]1(O)C#N

conformer  shape                                                                                                                             relative energy (kJ/mol)
1          C4-C5-C6-O7 164°; C5-C6-O7-H22 61°; C4-C5-S8-N9 -68°; C5-S8-N9-H23 114°; C12-C13-O14-H27 -172°; hydrogen bond O7-H···O10 2.09 Å   0.00
2          C4-C5-C6-O7 165°; C5-C6-O7-H22 60°; C4-C5-S8-N9 -66°; C5-S8-N9-H23 109°; C12-C13-O14-H27 -60°; hydrogen bond O7-H···O10 2.09 Å    0.26
3          C4-C5-C6-O7 164°; C5-C6-O7-H22 60°; C4-C5-S8-N9 -67°; C5-S8-N9-H23 -113°; C12-C13-O14-H27 -77°; hydrogen bond O7-H···O11 2.10 Å   4.59
4          C4-C5-C6-O7 165°; C5-C6-O7-H22 59°; C4-C5-S8-N9 56°; C5-S8-N9-H23 116°; C12-C13-O14-H27 -61°; hydrogen bond O7-H···O11 2.02 Å     6.04
5          C4-C5-C6-O7 -50°; C5-C6-O7-H22 -58°; C4-C5-S8-N9 -55°; C5-S8-N9-H23 -116°; C12-C13-O14-H27 -80°; hydrogen bond O7-H···O10 2.08 Å  6.76